Calculated geometry (isolated molecules, Å, at the energy minimum)

35
C14H12F3N3O3
O -0.706 -1.654 -0.755
C 1.306 -1.661 1.523
H 1.297 -2.328 3.562
H 1.715 1.328 -1.186
F -2.109 3.999 -2.613
C -1.449 2.867 -2.353
O -2.464 -2.190 0.545
H -0.287 -2.905 1.795
H 3.088 0.282 -1.629
H -4.125 3.076 -1.644
C -1.899 -1.446 -0.222
C 1.814 -0.733 0.608
H 1.474 -0.741 -0.414
H 3.292 2.046 -1.583
C -2.504 -0.148 -0.666
N -1.742 0.732 -1.305
N -4.433 1.250 -0.722
O 3.230 1.194 0.231
H 2.866 -0.572 4.317
H -4.435 -0.626 0.154
C 2.572 -0.616 3.278
C 0.016 -2.814 -0.217
C 1.683 -1.600 2.862
H 0.870 -2.885 -0.882
F -1.011 2.377 -3.513
C -3.668 2.141 -1.358
H 3.783 1.075 2.695
H -0.628 -3.682 -0.313
C -2.334 1.874 -1.640
C 2.796 1.201 -1.117
C 2.707 0.242 1.046
C 3.094 0.304 2.384
N 0.421 -2.675 1.120
C -3.845 0.111 -0.372
F -0.382 3.177 -1.618
SMILES: COc1cccc(NCOC(=O)c2cncc(C(F)(F)F)n2)c1

49
C19H28O2
H 0.982 0.191 3.885
H 0.317 -2.351 4.572
H 1.006 2.123 -2.925
C 1.851 -2.083 3.108
H -3.776 -1.501 -3.677
C -0.251 -0.233 -5.018
H 1.329 1.186 -5.170
C 1.182 1.586 -0.110
H -0.363 3.660 0.952
C 0.214 1.204 2.157
H 2.332 -3.042 3.313
C 0.933 0.534 0.976
C 0.363 1.328 -3.265
O -0.958 1.251 -1.214
H -3.527 -3.039 -4.532
C -1.465 -0.227 -2.927
H 0.095 3.022 -1.315
C -0.648 0.813 -2.464
H -0.724 -1.175 1.980
C 0.376 -2.235 3.487
H -0.628 0.818 4.083
H 0.258 -0.204 0.533
C 2.240 -0.184 1.338
C -0.913 2.800 0.561
C -3.047 -2.271 -3.934
C 2.155 -1.687 1.658
C -0.541 -1.092 3.052
H 2.737 0.337 2.164
C -0.113 2.228 -0.594
H -1.515 -1.228 3.525
H -1.869 3.165 0.184
O -2.008 -1.745 -4.735
H 2.911 -0.084 0.480
C 0.544 0.789 -4.542
H -1.635 2.256 2.512
H 3.126 -2.117 1.405
H 1.435 -2.159 0.982
H -2.236 -0.592 -2.268
H -1.758 0.971 1.320
H 1.835 2.374 0.279
H -2.654 -2.715 -3.018
C -1.265 -0.742 -4.199
C 0.023 0.299 3.376
H 0.844 2.047 2.474
H -0.004 -3.166 3.059
C -1.117 1.782 1.676
H -0.113 -0.651 -6.004
H 2.340 -1.367 3.772
H 1.700 1.126 -0.952
SMILES: COc1cccc(O[C@H]2CC[C@H]3CCCCCC[C@@H]3C2)c1

49
C19H28O2
C 4.727 0.024 0.031
H 1.203 -1.820 1.268
H 0.051 1.224 -0.986
C 4.644 1.446 -0.510
H -6.321 -3.028 0.314
C 1.956 2.303 0.621
C 4.527 2.558 0.526
C -4.263 -2.725 0.879
H 1.205 0.677 1.786
H -2.211 -2.224 1.261
H -0.580 -2.397 -0.379
H 3.352 1.846 2.208
C -4.274 -0.644 -0.947
O -6.590 -1.189 -1.402
C -3.113 -0.934 -0.219
C -3.096 -1.978 0.697
H 4.568 3.509 -0.010
H 4.894 -0.643 -0.819
H -4.257 -3.539 1.591
H -5.908 -0.275 -3.135
H 1.899 -2.371 -0.242
H 3.488 -0.081 1.809
H 3.197 3.539 1.866
O -2.068 -0.105 -0.486
H -6.410 0.832 -1.834
C 1.327 -1.559 0.211
C 2.146 -0.266 0.123
H 2.306 -0.055 -0.942
H -1.015 -0.540 1.236
C 3.510 -0.494 0.801
C 1.336 0.902 0.718
C -5.418 -1.400 -0.747
C -0.053 0.973 0.075
C -0.825 -0.324 0.179
H 5.543 1.632 -1.102
H 2.087 2.561 -0.434
C -5.418 -2.453 0.175
H 5.611 -0.068 0.668
C 3.260 2.559 1.389
H -4.235 0.177 -1.646
H 3.652 -1.569 0.934
H 5.404 2.538 1.179
C -6.623 -0.119 -2.325
H -7.630 -0.102 -2.728
C -0.038 -1.454 -0.454
H 1.197 2.993 0.996
H 0.078 -1.228 -1.517
H -0.635 1.772 0.537
H 3.811 1.517 -1.213
SMILES: COc1cccc(O[C@H]2CC[C@@H]3CCCCCC[C@H]3C2)c1

49
C19H28O2
H -0.879 -0.331 7.051
H 2.807 -0.856 -2.346
H -0.073 -1.821 1.403
H -1.946 -0.601 -1.589
O -0.267 0.347 5.187
C -0.286 -1.567 0.364
C 1.790 -0.926 -4.260
H 3.498 0.353 -4.406
H 1.717 -0.859 -0.043
H 2.250 -1.680 -4.900
H -0.396 0.557 0.745
C -1.416 0.182 4.474
H 0.184 2.271 -1.620
H -1.780 1.108 -1.204
C -2.330 -0.143 2.270
H 1.185 1.321 -0.556
C -0.406 0.533 6.582
H 2.351 0.536 -5.711
H 2.941 1.153 -2.167
H -0.991 1.428 6.802
C -1.229 0.030 3.096
H -0.217 0.050 2.724
C 0.023 0.197 -2.006
H 2.391 2.524 -4.436
H 2.363 2.789 -2.187
C 1.881 1.680 -3.969
H -0.283 0.352 -3.043
C 1.950 -1.362 -2.795
H 2.193 -2.427 -2.765
C 2.085 1.766 -2.450
H -2.843 0.277 6.091
H 0.729 -0.919 -4.528
H 0.822 1.802 -4.212
C -0.998 -0.226 0.275
C -2.686 0.159 5.031
H 0.599 0.652 6.971
H 1.459 -2.544 -0.439
O -2.272 -0.273 0.919
C -3.619 -0.175 2.818
C -3.780 -0.024 4.180
H -4.775 -0.043 4.602
H -0.037 -1.890 -2.298
H -4.462 -0.309 2.157
C 0.991 -1.558 -0.472
H -0.971 -2.328 -0.020
C 0.708 -1.176 -1.923
C 2.428 0.414 -4.628
C 0.863 1.412 -1.596
C -1.266 0.146 -1.172
SMILES: COc1cccc(O[C@H]2CC[C@@H]3CCCCCC[C@@H]3C2)c1

25
C10H12O3
C -0.225 2.559 -1.174
H -0.533 3.379 -1.801
H -2.942 1.550 -3.705
C -0.775 1.293 -1.310
O -0.134 -4.486 1.474
O -1.731 0.964 -2.219
H 2.274 -2.657 2.094
H -0.822 -0.728 -0.636
C 1.192 -2.646 2.243
C -2.190 1.999 -3.065
H 1.187 3.743 -0.081
C 0.607 0.465 0.474
O 1.072 -0.492 1.322
C 0.700 -4.062 2.239
H -0.560 -1.766 1.354
C -0.363 0.237 -0.488
H 1.928 1.884 1.385
H -1.380 2.396 -3.678
H -2.638 2.810 -2.488
H 0.704 -2.190 0.196
C 0.753 2.760 -0.195
H 1.031 -2.229 3.240
C 1.174 1.735 0.627
C 0.520 -1.792 1.195
H 1.152 -4.726 2.996
SMILES: COc1cccc(OCCC=O)c1

45
C19H22NO2P
C -1.764 0.439 1.292
C 2.646 -3.207 -0.638
H -1.477 -2.502 3.194
C -0.146 -1.294 1.946
H -0.040 -0.025 -3.270
C 0.276 0.762 -2.599
P -2.221 0.403 -1.493
C 0.827 4.015 1.144
H 0.326 -4.553 2.650
C 1.817 -3.920 0.224
C -0.585 1.208 -1.599
C -0.070 -3.751 2.028
O -1.408 1.210 2.170
H 1.672 -0.031 0.090
H -3.709 0.352 0.395
H -3.126 2.616 -2.063
H -0.809 2.537 0.083
C 2.596 -1.814 -0.685
H 0.521 3.150 1.732
H 1.856 -5.000 0.249
H 2.979 2.697 -1.882
H 3.336 -3.739 -1.279
C -3.261 1.597 -2.426
H 0.205 -2.444 3.724
H 0.183 -0.432 2.522
H -0.061 4.548 0.799
H 2.215 0.972 -3.498
H -0.934 -4.155 1.495
C -0.445 -2.505 2.851
H -2.921 1.928 0.338
C 1.986 2.276 -1.822
C 0.908 -1.828 1.007
C 0.944 -3.219 1.048
C 1.720 -1.112 0.136
C 1.133 2.712 -0.804
C 1.551 1.314 -2.717
H -4.309 1.313 -2.332
H -2.988 1.554 -3.479
C -2.756 0.857 0.224
H -1.530 -1.334 0.338
N -1.300 -0.832 1.183
C -0.156 2.197 -0.705
O 1.647 3.632 0.049
H 3.241 -1.274 -1.365
H 1.434 4.680 1.748
SMILES: COc1cccc([P@](C)CC(=O)N[C@H]2CCc3ccccc32)c1